## Conformers (calculated, isolated molecules, atoms numbered as in the SMILES, hydrogens last, machine-learned potential, ±0.4 kJ/mol)

### C#CC[C@@H]1C(=O)NC(=O)[C@H]1P(C)C

conformer,shape,relative energy (kJ/mol)
1,C2-C3-C4-C5 64°; C8-C10-P11-C12 -61°,0.0
2,C2-C3-C4-C5 65°; C8-C10-P11-C12 -74°,3.1
3,C2-C3-C4-C5 -179°; C8-C10-P11-C12 -71°,4.4
4,C2-C3-C4-C5 65°; C8-C10-P11-C12 168°,10.3
5,C2-C3-C4-C5 -179°; C8-C10-P11-C12 170°,11.2

### N#Cc1cccc(OCC(N)=O)c1

conformer,shape,relative energy (kJ/mol)
1,C6-C7-O8-C9 -6°; C7-O8-C9-C10 76°; O8-C9-C10-N11 25°; C9-C10-N11-H19 -179°,0.0
2,C6-C7-O8-C9 0°; C7-O8-C9-C10 -180°; O8-C9-C10-N11 0°; C9-C10-N11-H19 -1°,0.4
3,C6-C7-O8-C9 175°; C7-O8-C9-C10 77°; O8-C9-C10-N11 22°; C9-C10-N11-H19 -5°,1.2

### COC(=O)c1ccc(Cc2ccccc2)[nH]1

conformer,shape,relative energy (kJ/mol)
1,C1-O2-C3-O4 0°; O2-C3-C5-C6 0°; C7-C8-C9-C10 140°; C8-C9-C10-C11 112°,0.0
2,C1-O2-C3-O4 1°; O2-C3-C5-C6 0°; C7-C8-C9-C10 128°; C8-C9-C10-C11 130°,0.2
3,C1-O2-C3-O4 0°; O2-C3-C5-C6 0°; C7-C8-C9-C10 7°; C8-C9-C10-C11 85°,2.8
4,C1-O2-C3-O4 0°; O2-C3-C5-C6 179°; C7-C8-C9-C10 -146°; C8-C9-C10-C11 69°,4.2

### C=CC(=N)CSC

conformer,shape,relative energy (kJ/mol)
1,C1-C2-C3-N4 -178°; C2-C3-C5-S6 171°; C3-C5-S6-C7 -74°,0.0
2,C1-C2-C3-N4 178°; C2-C3-C5-S6 77°; C3-C5-S6-C7 68°,2.4
3,C1-C2-C3-N4 31°; C2-C3-C5-S6 -73°; C3-C5-S6-C7 -67°,5.5
4,C1-C2-C3-N4 -22°; C2-C3-C5-S6 -64°; C3-C5-S6-C7 -62°,7.0
5,C1-C2-C3-N4 8°; C2-C3-C5-S6 -68°; C3-C5-S6-C7 -62°,7.4